# Isomers of C11H12O2S (computed, isolated molecules, 298.15 K, machine-learned potential, ±3 kJ/mol)

{"isomer": "C=CO[C@H](/C=C/[C@@H]1CO1)c1cccs1", "relative_enthalpy_kj_per_mol": 212}
{"isomer": "C=CO[C@H](/C=C/c1cccs1)[C@H]1CO1", "relative_enthalpy_kj_per_mol": 200}
{"isomer": "C=CO[C@H](/C=C/C(C)=O)c1cccs1", "relative_enthalpy_kj_per_mol": 88}
{"isomer": "CC(=O)C[C@H](C=O)/C=C/c1cccs1", "relative_enthalpy_kj_per_mol": 0}